# Computed conformers of CC(C)(C)n1cc(CCO)cn1 (gas phase, atoms numbered as in the SMILES, hydrogens last, ±0.1 kcal/mol)

conformer: shape, relative energy (kcal/mol)
1: C1-C2-N5-C6 -3°; C6-C7-C8-C9 85°; C7-C8-C9-O10 60°; C8-C9-O10-H27 -56°, 0.00
2: C1-C2-N5-C6 179°; C6-C7-C8-C9 96°; C7-C8-C9-O10 -60°; C8-C9-O10-H27 56°, 0.91
3: C1-C2-N5-C6 -2°; C6-C7-C8-C9 96°; C7-C8-C9-O10 -178°; C8-C9-O10-H27 -64°, 1.35
4: C1-C2-N5-C6 -123°; C6-C7-C8-C9 81°; C7-C8-C9-O10 -179°; C8-C9-O10-H27 -66°, 1.40
5: C1-C2-N5-C6 -1°; C6-C7-C8-C9 115°; C7-C8-C9-O10 68°; C8-C9-O10-H27 -172°, 1.65